## Tautomeric equilibria, calculated (gas phase, 298.15 K, ±0.5 kcal/mol)

tautomer A: tautomer B, ΔH (A to B) (kcal/mol), ΔG (A to B) (kcal/mol)
CC(=O)NC(N)C(=O)NCS: C=C(O)NC(N)=C(O)NCS, 48.9, 50.1
CC(=O)NC(N)C(=O)NCS: CC(=O)NC(N)C(O)=NCS, 14.2, 14.5
CC(=O)NC(N)C(=O)NCS: CC(O)=NC(=N)C(O)NCS, 25.1, 25.8
CC(=O)NC(N)C(=O)NCS: CC(=O)NC(N)=C(O)NCS, 25.1, 25.8